Computed forces (±0.009 eV/Å), one bond to hydrogen stretched or pressed. Atoms in the order of the SMILES, hydrogens last

| molecule | bond | relaxed length (Å) | length (Å) | force on H, away from its neighbour (eV/Å) | energy above the relaxed shape (eV) |
| --- | --- | --- | --- | --- | --- |
| COCC/C(=N/O)c1ccco1 | C1–H13 | 1.095 | 0.962 | 6.230 | 0.360 |
| C(/C=C\[C@H]1CO1)=C/C=C/c1cccs1 | C1–H15 | 1.081 | 1.189 | -2.778 | 0.167 |
| C=CC/C=N/CCCl | C6–H15 | 1.096 | 1.008 | 3.567 | 0.143 |
| N#Cc1ccc(C[C@H](Br)N=O)cc1 | C7–H16 | 1.089 | 0.958 | 6.430 | 0.369 |
| O=C(/C=C/CCl)CCl | C5–H12 | 1.088 | 1.001 | 3.740 | 0.150 |
| C=CO[C@H](/C=C/C(C)C)SC | C9–H23 | 1.091 | 1.309 | -3.934 | 0.529 |
| C=C(C)N1C(=O)CC(=O)NC1=O | C3–H17 | 1.090 | 1.004 | 3.683 | 0.147 |